**Computed reaction thermochemistry (isolated molecules, 298.15 K, ±0.5 kcal/mol)**

| reaction | type | heat of reaction (kcal/mol) |
| --- | --- | --- |
| N#CCOCCO + C -> C#N + CCOCCO | exchange of groups with methane | 4.4 |
| N#CCOCCO + O -> NC(=O)COCCO | addition of water to the C≡N bond | -21.5 |